Bond strengths, calculated (isolated molecules, 298.15 K, ±0.02 eV)

CP(C)(=O)c1cccc([SiH3])c1

| bond | radicals formed | bond dissociation enthalpy (eV) |
| --- | --- | --- |
| C-P | [CH3] (methyl radical) + C[P](=O)c1cccc([SiH3])c1 | 3.706 |
| C-P | C[P](C)=O + [SiH3]c1c[c]ccc1 | 4.205 |
| C-Si | CP(C)(=O)c1c[c]ccc1 + [SiH3] | 4.243 |
| C-H | [CH2]P(C)(=O)c1cccc([SiH3])c1 + [H] (hydrogen atom) | 4.461 |
| C-H | CP(C)(=O)c1[c]ccc([SiH3])c1 + [H] (hydrogen atom) | 4.831 |
| C-H | CP(C)(=O)c1c[c]cc([SiH3])c1 + [H] (hydrogen atom) | 4.879 |
| C-H | CP(C)(=O)c1cc[c]c([SiH3])c1 + [H] (hydrogen atom) | 4.825 |
| Si-H | CP(C)(=O)c1cccc([SiH2])c1 + [H] (hydrogen atom) | 3.912 |
| C-H | CP(C)(=O)c1[c]c([SiH3])ccc1 + [H] (hydrogen atom) | 4.767 |

CP(C)(=O)c1ccccc1 (dimethylphosphorylbenzene)

| bond | radicals formed | bond dissociation enthalpy (eV) |
| --- | --- | --- |
| C-P | [CH3] (methyl radical) + C[P](=O)c1ccccc1 | 3.702 |
| C-P | C[P](C)=O + [c]1ccccc1 (phenyl radical) | 4.208 |
| C-H | [CH2]P(C)(=O)c1ccccc1 + [H] (hydrogen atom) | 4.460 |
| C-H | CP(C)(=O)c1[c]cccc1 + [H] (hydrogen atom) | 4.830 |
| C-H | CP(C)(=O)c1c[c]ccc1 + [H] (hydrogen atom) | 4.886 |
| C-H | CP(C)(=O)c1cc[c]cc1 + [H] (hydrogen atom) | 4.888 |

Cc1cccc(P(C)(C)=O)c1

| bond | radicals formed | bond dissociation enthalpy (eV) |
| --- | --- | --- |
| C-C | [CH3] (methyl radical) + CP(C)(=O)c1c[c]ccc1 | 4.487 |
| C-P | Cc1c[c]ccc1 + C[P](C)=O | 4.216 |
| C-P | Cc1cccc([P](C)=O)c1 + [CH3] (methyl radical) | 3.699 |
| C-H | [CH2]c1cccc(P(C)(C)=O)c1 + [H] (hydrogen atom) | 3.893 |
| C-H | Cc1[c]ccc(P(C)(C)=O)c1 + [H] (hydrogen atom) | 4.882 |
| C-H | Cc1c[c]cc(P(C)(C)=O)c1 + [H] (hydrogen atom) | 4.879 |
| C-H | Cc1cc[c]c(P(C)(C)=O)c1 + [H] (hydrogen atom) | 4.846 |
| C-H | [CH2]P(C)(=O)c1cccc(C)c1 + [H] (hydrogen atom) | 4.460 |
| C-H | Cc1[c]c(P(C)(C)=O)ccc1 + [H] (hydrogen atom) | 4.831 |

C#CCNS(=O)(=O)c1cccc(Br)c1

| bond | radicals formed | bond dissociation enthalpy (eV) |
| --- | --- | --- |
| C-C | [C]#C + [CH2]NS(=O)(=O)c1cccc(Br)c1 | 5.135 |
| C-N | C#C[CH2] + [NH]S(=O)(=O)c1cccc(Br)c1 | 3.327 |
| N-S | C#CC[NH] + O=[S](=O)c1cccc(Br)c1 | 3.248 |
| C-S | C#CCN[S](=O)=O + Brc1c[c]ccc1 | 3.669 |
| C-Br | C#CCNS(=O)(=O)c1c[c]ccc1 + [Br] (bromine atom) | 3.546 |
| C-H | [C]#CCNS(=O)(=O)c1cccc(Br)c1 + [H] (hydrogen atom) | 5.800 |
| C-H | C#C[CH]NS(=O)(=O)c1cccc(Br)c1 + [H] (hydrogen atom) | 3.662 |
| N-H | C#CC[N]S(=O)(=O)c1cccc(Br)c1 + [H] (hydrogen atom) | 4.468 |
| C-H | C#CCNS(=O)(=O)c1[c]ccc(Br)c1 + [H] (hydrogen atom) | 4.980 |
| C-H | C#CCNS(=O)(=O)c1c[c]cc(Br)c1 + [H] (hydrogen atom) | 4.908 |
| C-H | C#CCNS(=O)(=O)c1cc[c]c(Br)c1 + [H] (hydrogen atom) | 4.958 |
| C-H | C#CCNS(=O)(=O)c1[c]c(Br)ccc1 + [H] (hydrogen atom) | 5.002 |